# Computed enthalpies of homolysis of O=NOC1CCCC(CO)C1 (gas phase, 298.15 K, some bonds left out, from a machine-learned potential, ±0.5 kcal/mol)

bond	radicals formed	enthalpy of homolysis (kcal/mol)
N-O	[N]=O + [O]C1CCCC(CO)C1	42.4
C-O	[O]N=O + OCC1C[CH]CCC1	62.0
C-C	O=NOC1C[CH]CCC1 + [CH2]O	85.8
C-O	[CH2]C1CCCC(ON=O)C1 + [OH]	94.6
C-H	O=NOC1[CH]CCC(CO)C1 + [H]	100.3
C-H	O=NOC1C[CH]CC(CO)C1 + [H]	99.1
C-H	O=NOC1CC[CH]C(CO)C1 + [H]	99.6
C-H	O=NOC1CCC[C](CO)C1 + [H]	97.8
C-H	O=NOC1CCCC([CH]O)C1 + [H]	95.3
O-H	[O]CC1CCCC(ON=O)C1 + [H]	104.7
C-H	O=NOC1[CH]C(CO)CCC1 + [H]	100.3